Calculated positions (Å) and forces (kcal/mol/Å, ±0.2), distorted molecules. Atoms in the order of the SMILES, hydrogens last

**CCCO[SiH2]Cc1ccccc1**

Energy above the relaxed shape: 35.1 kcal/mol

{"atoms": ["C", "C", "C", "O", "Si", "C", "C", "C", "C", "C", "C", "C", "H", "H", "H", "H", "H", "H", "H", "H", "H", "H", "H", "H", "H", "H", "H", "H"],
 "positions": [[1.685, -0.301, 2.76], [0.096, -0.112, 2.49], [-0.113, 1.029, 1.437], [-1.517, 1.199, 1.2], [-2.082, 1.69, -0.161], [-2.137, 0.435, -1.508], [-0.679, -0.269, -1.661], [0.26, 0.341, -2.41], [1.52, -0.251, -2.311], [1.79, -1.383, -1.643], [0.789, -2.025, -0.957], [-0.483, -1.434, -0.931], [2.171, -0.565, 1.821], [2.025, 0.692, 3.167], [1.825, -1.129, 3.48], [-0.221, -1.024, 2.064], [-0.349, 0.123, 3.359], [0.289, 2.028, 1.902], [0.453, 0.8, 0.568], [-3.489, 2.256, 0.042], [-1.265, 2.86, -0.633], [-2.82, -0.333, -1.249], [-2.294, 0.834, -2.434], [0.056, 1.266, -2.927], [2.314, 0.155, -2.977], [2.778, -1.913, -1.705], [1.008, -2.932, -0.423], [-1.308, -1.931, -0.27]],
 "forces": [[-46.4, 22.0, 7.5], [94.0, 15.7, -79.1], [3.0, 22.9, 75.6], [35.9, -30.2, 55.2], [-42.3, 58.3, -60.1], [81.5, -42.4, 39.1], [-112.9, 17.0, 37.8], [35.2, -6.6, 10.2], [32.2, 58.1, -75.8], [40.2, -55.4, 11.6], [-29.4, 2.4, 16.6], [-3.7, -39.5, 30.5], [3.5, 4.9, 2.3], [4.2, -28.5, -8.5], [1.5, 15.0, -6.2], [-19.3, -22.7, -6.8], [-41.9, 15.1, 67.7], [-14.9, -39.6, -21.8], [6.6, -2.5, -23.5], [16.5, -11.1, 1.2], [-0.7, -6.8, -0.2], [-19.9, -15.3, -1.3], [-24.3, 28.1, -54.3], [3.7, -1.5, -3.6], [-10.9, -3.3, 17.7], [-22.0, 22.9, 0.7], [-3.0, -4.4, 2.3], [33.7, 27.7, -34.7]]}

**CC1=CCC[C@H]1CF**

Energy above the relaxed shape: 81.5 kcal/mol

{"atoms": ["C", "C", "C", "C", "C", "C", "C", "F", "H", "H", "H", "H", "H", "H", "H", "H", "H", "H", "H"],
 "positions": [[-0.957, -1.728, -0.964], [-0.212, -0.769, -0.114], [0.713, -1.252, 0.808], [1.041, -0.033, 1.707], [0.675, 1.038, 0.826], [-0.411, 0.641, 0.069], [-0.426, 1.393, -1.269], [-1.56, 1.061, -2.086], [-0.766, -2.744, -0.95], [-2.087, -1.484, -1.032], [-0.729, -1.27, -2.139], [0.792, -2.404, 0.834], [2.205, -0.224, 1.875], [0.762, -0.207, 2.623], [0.342, 1.885, 1.664], [1.563, 1.266, 0.389], [-1.477, 0.89, 0.571], [0.499, 1.138, -1.818], [-0.447, 2.556, -1.059]],
 "forces": [[-46.9, 120.6, -113.0], [33.2, -108.4, 49.1], [-64.7, -6.1, -33.8], [149.8, -127.0, -74.5], [-0.9, 118.1, 168.3], [-147.5, 26.9, -83.1], [-12.4, 43.7, 0.5], [31.1, 9.8, 24.3], [14.2, -40.3, 9.6], [37.6, -14.7, 16.0], [-9.2, -40.2, 62.6], [12.4, 50.2, 13.8], [-40.6, 30.4, -9.0], [-61.6, -3.7, 112.8], [24.6, -26.3, -60.9], [45.9, 31.7, -47.4], [50.0, -15.9, -20.3], [-13.0, 3.4, -0.7], [-1.9, -52.3, -14.5]]}